Calculated positions (Å), a molecule relaxed and distorted. Atoms in the order of the SMILES, hydrogens last

CS[C@H]1CC[C@H](Br)CC1:

0.405 eV higher:
| atom | x (Å) | y (Å) | z (Å) |
| --- | --- | --- | --- |
| C1 | -2.210 | 1.596 | -1.968 |
| S2 | -1.711 | 1.780 | -0.248 |
| C3 | -0.239 | 0.767 | -0.194 |
| C4 | 0.464 | 0.929 | 1.164 |
| C5 | 1.667 | -0.007 | 1.299 |
| C6 | 1.231 | -1.433 | 1.135 |
| Br7 | 2.785 | -2.592 | 1.284 |
| C8 | 0.556 | -1.684 | -0.182 |
| C9 | -0.640 | -0.764 | -0.288 |
| H10 | -2.544 | 0.615 | -2.162 |
| H11 | -1.337 | 1.888 | -2.612 |
| H12 | -3.003 | 2.357 | -2.124 |
| H13 | 0.383 | 0.961 | -0.974 |
| H14 | -0.248 | 0.767 | 1.961 |
| H15 | 0.735 | 2.029 | 1.245 |
| H16 | 2.398 | 0.249 | 0.519 |
| H17 | 2.172 | 0.162 | 2.253 |
| H18 | 0.624 | -1.726 | 1.965 |
| H19 | 0.260 | -2.737 | -0.302 |
| H20 | 1.267 | -1.466 | -1.003 |
| H21 | -1.430 | -1.010 | 0.467 |
| H22 | -1.152 | -0.894 | -1.267 |

Relaxed:
| atom | x (Å) | y (Å) | z (Å) |
| --- | --- | --- | --- |
| C1 | -2.184 | 1.642 | -1.949 |
| S2 | -1.699 | 1.837 | -0.225 |
| C3 | -0.277 | 0.716 | -0.165 |
| C4 | 0.443 | 0.943 | 1.161 |
| C5 | 1.662 | 0.030 | 1.290 |
| C6 | 1.247 | -1.420 | 1.129 |
| Br7 | 2.815 | -2.580 | 1.282 |
| C8 | 0.554 | -1.662 | -0.196 |
| C9 | -0.669 | -0.749 | -0.313 |
| H10 | -2.544 | 0.637 | -2.155 |
| H11 | -1.353 | 1.882 | -2.609 |
| H12 | -2.993 | 2.346 | -2.129 |
| H13 | 0.393 | 0.996 | -0.984 |
| H14 | -0.255 | 0.745 | 1.980 |
| H15 | 0.749 | 1.986 | 1.246 |
| H16 | 2.395 | 0.274 | 0.518 |
| H17 | 2.147 | 0.177 | 2.256 |
| H18 | 0.607 | -1.727 | 1.955 |
| H19 | 0.261 | -2.707 | -0.284 |
| H20 | 1.257 | -1.452 | -1.007 |
| H21 | -1.394 | -0.994 | 0.468 |
| H22 | -1.160 | -0.922 | -1.271 |